# Acidities, computed (isolated molecules, 298.15 K, machine-learned potential, ±3 kJ/mol)

## CC(C)(C)c1cccc(C=CCS(C)(=O)=O)c1

{"ion_formed": "CC(C)(C)c1cccc(C=C[CH-]S(C)(=O)=O)c1", "atom": "C", "deprotonation_enthalpy_kj_per_mol": 1447.4}
{"ion_formed": "[CH2-]S(=O)(=O)CC=Cc1cccc(C(C)(C)C)c1", "atom": "C", "deprotonation_enthalpy_kj_per_mol": 1511.3}

## O=C(Nc1ncc(CCO)s1)NC1CCSC1

{"ion_formed": "O=C([N-]c1ncc(CCO)s1)NC1CCSC1", "atom": "N", "deprotonation_enthalpy_kj_per_mol": 1407.8}
{"ion_formed": "O=C([N-]C1CCSC1)Nc1ncc(CCO)s1", "atom": "N", "deprotonation_enthalpy_kj_per_mol": 1417.4}
{"ion_formed": "O=C(Nc1ncc(CC[O-])s1)NC1CCSC1", "atom": "O", "deprotonation_enthalpy_kj_per_mol": 1480.6}

## C=C(CN)COC=CCN

{"ion_formed": "C=C(C[NH-])COC=CCN", "atom": "N", "deprotonation_enthalpy_kj_per_mol": 1622.0}
{"ion_formed": "C=C(CN)COC=CC[NH-]", "atom": "N", "deprotonation_enthalpy_kj_per_mol": 1645.3}